# Isomers (computed, isolated molecules, 298.15 K)

## C13H20ClN3O (±0.03 eV)

isomer	enthalpy above the lowest of these (eV)
C#C[C@H]1[C@H]2OCNC[C@H]2[C@H](N)[C@@]1(Cl)C(=C)N(C)C	2.534
CCC1(C(=O)N[C@H]2C[C@H](Cl)CCN[C@H]2C#N)CC1	0.000

## C12H14BNO4 (±0.03 eV)

isomer	enthalpy above the lowest of these (eV)
OCCOB(O)c1cncc2c(CO)cccc12	1.229
C[C@H](Cc1ccc(C#N)cc1)OC(=O)CB(O)O	0.000

## C7H12 (±0.007 eV)

isomer	enthalpy above the lowest of these (eV)
C=C/C=C\C(C)C	0.058
C=C/C=C/C(C)C	0.000

## C11H12F6N4O2 (±0.014 eV)

isomer	enthalpy above the lowest of these (eV)
CC(C)(F)/C(=C\C(F)F)[C@H](Oc1nncn1C(F)(F)F)C(N)=O	0.137
CC(C)(F)/C(=C/C(F)F)[C@H](Oc1nncn1C(F)(F)F)C(N)=O	0.000

## C4H7F3 (±0.014 eV)

isomer	enthalpy above the lowest of these (eV)
CCCC(F)(F)F	0.066
CC(C)C(F)(F)F	0.000

## C10H15F4N3O (±0.012 eV)

isomer	enthalpy above the lowest of these (eV)
C[C@H]1NC[C@H]2[C@@H](C(F)(F)F)C[C@@](N)(C(N)=O)[C@]12F	0.440
C[C@H]1NC[C@H]2[C@H](C(F)(F)F)C[C@@](N)(C(N)=O)[C@]12F	0.336
C[C@H]1NC[C@@H]2[C@H](C(F)(F)F)C[C@@](N)(C(N)=O)[C@]12F	0.095
C[C@H]1NC[C@H]2[C@H](C(F)(F)F)C[C@@](N)(C(N)=O)[C@@]12F	0.000

## C9H14O (±0.009 eV)

isomer	enthalpy above the lowest of these (eV)
CC(=O)C/C=C\CC1CC1	0.050
CC(=O)C/C=C/CC1CC1	0.000

## C10H18N2S (±0.02 eV)

isomer	enthalpy above the lowest of these (eV)
CN[C@H]1NC[C@@H](C#CC(C)(C)C)S1	1.832
C1C[C@H]2CN[C@H](C[C@H]3CN3)C[C@H]2S1	1.004
CN1C[C@H]2SC[C@@H]3CCNC[C@@]32C1	0.297
C1CC[C@H]2N[C@H]3SCNC[C@H]3[C@@H]2C1	0.272
C1CN[C@H]2CSC[C@H]3CCN[C@]32C1	0.023
C1C[C@H]2CC[C@H]3NCS[C@@H]3[C@H]2CN1	0.000